Computed heats of reaction (isolated molecules, 298.15 K, ±1.8 to 4 kJ/mol):

reaction	ΔH (kJ/mol)	Gibbs energy of reaction (kJ/mol)	log10 K
OCCC1=CCCC1 = O=CCC1=CCCC1 + hydrogen ([H][H])	76.4	37.7	-6.6
OCCC1=CCCC1 + chlorine (ClCl) = OC(Cl)CC1=CCCC1 + hydrogen chloride (Cl)	-142.6	-138.4	24.3
OCCC1=CCCC1 + bromine (BrBr) = OCCC1(Br)CCCC1Br	-119.2	-67.3	11.8
OCCC1=CCCC1 + water (O) = OCCC1CCCC1O	-33.1	16.2	-2.8
CC(=C=O)Oc1ccccc1 + chlorine (ClCl) = O=C=C(CCl)Oc1ccccc1 + hydrogen chloride (Cl)	-110.8	-108.2	19.0
CC(=C=O)Oc1ccccc1 + methane (C) = ethane (CC) + O=C=COc1ccccc1	27.4	23.8	-4.2
CC(=C=O)Oc1ccccc1 + chlorine (ClCl) = CC(=C=O)Oc1ccccc1Cl + hydrogen chloride (Cl)	-114.6	-111.9	19.6
CC(=C=O)Oc1ccccc1 + chlorine (ClCl) = CC(=C=O)Oc1cccc(Cl)c1 + hydrogen chloride (Cl)	-122.6	-120.1	21.0
CNCc1nnno1 + chlorine (ClCl) = CNC(Cl)c1nnno1 + hydrogen chloride (Cl)	-127.2	-125.0	21.9
CNCc1nnno1 + methane (C) = dimethylamine (CNC) + Cc1nnno1	11.0	2.0	-0.3
CNCc1nnno1 + chlorine (ClCl) = ClCNCc1nnno1 + hydrogen chloride (Cl)	-132.9	-130.1	22.8
CC(=O)Oc1cc(F)on1 + water (O) = acetic acid (CC(=O)O) + Oc1cc(F)on1	-24.3	-29.1	5.1
CC(=O)Oc1cc(F)on1 + nitric acid (O[N+](=O)[O-]) = CC(=O)Oc1noc(F)c1[N+](=O)[O-] + water (O)	-83.7	-76.7	13.4
CC(=O)Oc1cc(F)on1 + chlorine (ClCl) = O=C(CCl)Oc1cc(F)on1 + hydrogen chloride (Cl)	-91.6	-88.4	15.5
CC(=O)Oc1cc(F)on1 + chlorine (ClCl) = CC(=O)Oc1noc(F)c1Cl + hydrogen chloride (Cl)	-91.5	-90.2	15.8
CC(=O)Oc1ccc2cc(O)oc2c1 + nitric acid (O[N+](=O)[O-]) = CC(=O)Oc1ccc2cc(O)oc2c1[N+](=O)[O-] + water (O)	-97.0	-88.1	15.4
CC(=O)Oc1ccc2cc(O)oc2c1 + water (O) = acetic acid (CC(=O)O) + Oc1ccc2cc(O)oc2c1	-7.0	-12.2	2.1
CC(=O)Oc1ccc2cc(O)oc2c1 + chlorine (ClCl) = CC(=O)Oc1cc(Cl)c2cc(O)oc2c1 + hydrogen chloride (Cl)	-121.5	-119.2	20.9
CC(=O)Oc1ccc2cc(O)oc2c1 + methane (C) = ethane (CC) + O=COc1ccc2cc(O)oc2c1	42.4	41.7	-7.3
CC(C)(C)CC=Cc1cccc(Br)c1 + chlorine (ClCl) = CC(C)(CCl)CC=Cc1cccc(Br)c1 + hydrogen chloride (Cl)	-122.4	-117.8	20.6
CC(C)(C)CC=Cc1cccc(Br)c1 + hydrogen chloride (Cl) = CC(C)(C)CC=Cc1cccc(Cl)c1 + hydrogen bromide (Br)	4.5	3.7	-0.6
CC(C)(C)CC=Cc1cccc(Br)c1 + nitric acid (O[N+](=O)[O-]) = CC(C)(C)CC=Cc1cc(Br)ccc1[N+](=O)[O-] + water (O)	-111.7	-104.2	18.3
CC(C)(C)CC=Cc1cccc(Br)c1 + water (O) = CC(C)(C)CCC(O)c1cccc(Br)c1	-28.2	21.2	-3.7
N#CCCCCc1ccccc1 + nitric acid (O[N+](=O)[O-]) = N#CCCCCc1cccc([N+](=O)[O-])c1 + water (O)	-127.4	-120.5	21.1
N#CCCCCc1ccccc1 + methane (C) = CCC#N + CCCc1ccccc1	14.1	2.6	-0.5
N#CCCCCc1ccccc1 + water (O) = NC(=O)CCCCc1ccccc1	-69.6	-24.9	4.4
N#CCCCCc1ccccc1 + chlorine (ClCl) = N#CCCCCc1ccccc1Cl + hydrogen chloride (Cl)	-124.9	-121.5	21.3
OCC1CN1[SiH3] + chlorine (ClCl) = OCC1(Cl)CN1[SiH3] + hydrogen chloride (Cl)	-130.7	-128.4	22.5
OCC1CN1[SiH3] = C=C1CN1[SiH3] + water (O)	69.5	20.4	-3.6
OCC1CN1[SiH3] + chlorine (ClCl) = OCC1C(Cl)N1[SiH3] + hydrogen chloride (Cl)	-119.4	-119.6	21.0
OCC1CN1[SiH3] = O=CC1CN1[SiH3] + hydrogen ([H][H])	78.6	40.4	-7.1
O=[N+]([O-])c1ccc(C2=CCCC2)cc1 + hydrogen chloride (Cl) = O=[N+]([O-])c1ccc(C2CCCC2Cl)cc1	-39.6	6.2	-1.1
O=[N+]([O-])c1ccc(C2=CCCC2)cc1 + hydrogen bromide (Br) = O=[N+]([O-])c1ccc(C2(Br)CCCC2)cc1	-49.6	-2.4	0.4
O=[N+]([O-])c1ccc(C2=CCCC2)cc1 + water (O) = O=[N+]([O-])c1ccc(C2(O)CCCC2)cc1	-24.8	23.1	-4.0
O=[N+]([O-])c1ccc(C2=CCCC2)cc1 + chlorine (ClCl) = O=[N+]([O-])c1ccc(C2=CCCC2)c(Cl)c1 + hydrogen chloride (Cl)	-107.7	-104.9	18.4
c1ccn(C2CO2)c1 + chlorine (ClCl) = ClC1OC1n1cccc1 + hydrogen chloride (Cl)	-126.1	-124.3	21.8
c1ccn(C2CO2)c1 + chlorine (ClCl) = Clc1cccn1C1CO1 + hydrogen chloride (Cl)	-109.1	-107.6	18.9
c1ccn(C2CO2)c1 + water (O) = OCC(O)n1cccc1	-104.3	-60.2	10.6
c1ccn(C2CO2)c1 + nitric acid (O[N+](=O)[O-]) = O=[N+]([O-])c1ccn(C2CO2)c1 + water (O)	-125.7	-120.2	21.1
COC(=O)c1cccc(NCC(C)C)c1 + chlorine (ClCl) = COC(=O)c1cccc(NCC(C)C)c1Cl + hydrogen chloride (Cl)	-104.9	-101.9	17.9
COC(=O)c1cccc(NCC(C)C)c1 + nitric acid (O[N+](=O)[O-]) = COC(=O)c1cc(NCC(C)C)ccc1[N+](=O)[O-] + water (O)	-109.1	-102.2	17.9
COC(=O)c1cccc(NCC(C)C)c1 + chlorine (ClCl) = COC(=O)c1cccc(NC(Cl)C(C)C)c1 + hydrogen chloride (Cl)	-142.2	-138.6	24.3
COC(=O)c1cccc(NCC(C)C)c1 + methane (C) = isobutane (CC(C)C) + CNc1cccc(C(=O)OC)c1	19.3	11.6	-2.0